Distorted molecules: calculated forces (eV/Å, ±0.009) and positions (Å); atoms in the order of the SMILES, hydrogens last

# CC(C)COC(=O)OCCF

Energy above the relaxed shape: 1.25 eV

atom Fx Fy Fz x y z
C1 -1.37 0.36 0.60 -0.07 2.80 1.69
C2 -0.84 -2.21 0.19 0.39 1.57 0.96
C3 -0.12 1.59 3.00 1.90 1.33 1.10
C4 6.96 0.04 0.83 -0.42 0.37 1.62
O5 -1.09 0.47 -1.33 -0.04 -0.90 1.04
C6 0.80 -2.13 0.13 -0.74 -1.12 -0.09
O7 1.14 -0.85 0.29 -1.62 -0.44 -0.57
O8 -1.47 3.22 -0.67 -0.26 -2.39 -0.55
C9 -1.03 -2.28 2.02 -0.88 -2.72 -1.85
C10 -1.27 2.93 2.78 -0.31 -2.08 -3.05
F11 3.06 -0.82 -0.48 0.94 -2.41 -3.23
H12 1.67 -0.41 -0.14 -1.20 3.00 1.65
H13 -0.15 -0.03 -0.50 0.22 2.75 2.76
H14 0.16 0.82 -0.17 0.44 3.64 1.27
H15 -0.07 0.37 0.44 0.14 1.56 -0.12
H16 0.20 -0.28 -0.07 2.41 2.18 0.64
H17 0.35 -1.02 -0.73 2.21 0.41 0.71
H18 -0.81 0.05 -2.30 2.23 1.33 2.25
H19 -1.08 0.22 -0.56 0.06 0.27 2.63
H20 -4.49 0.60 0.07 -1.39 0.49 1.60
H21 1.02 0.15 -0.27 -1.99 -2.58 -1.76
H22 -0.19 0.44 -0.59 -0.69 -3.81 -1.81
H23 -1.61 -0.81 -2.26 -0.87 -2.32 -3.87
H24 0.24 -0.41 -0.31 -0.40 -0.99 -2.89

# BrC/C=C\Cc1ccccc1

Energy above the relaxed shape: 1.33 eV

atom Fx Fy Fz x y z
Br1 -0.12 -0.07 -0.24 3.72 -1.12 0.40
C2 3.89 1.34 0.66 3.20 0.34 -0.81
C3 -3.11 -2.83 -2.32 2.17 0.07 -1.70
C4 0.89 1.63 1.35 0.85 0.33 -1.60
C5 -0.64 -3.87 -0.25 0.24 1.23 -0.51
C6 5.84 -0.23 0.07 -0.87 0.37 0.21
C7 -2.42 0.99 -0.50 -0.36 -0.72 0.94
C8 -1.43 -2.95 2.04 -1.28 -1.43 1.65
C9 -0.24 1.00 -1.41 -2.67 -1.13 1.70
C10 -2.48 -3.24 4.09 -3.08 -0.01 0.88
C11 -1.18 4.58 -3.30 -2.15 0.69 0.25
H12 -0.77 -0.67 0.70 4.14 0.62 -1.38
H13 -0.47 0.94 0.95 3.05 1.15 -0.16
H14 0.05 0.61 -0.03 2.42 -0.69 -2.45
H15 -0.36 -0.32 -0.30 0.20 0.01 -2.38
H16 -1.06 2.35 -0.96 -0.24 1.99 -1.01
H17 0.41 0.39 0.50 0.98 1.56 0.18
H18 1.62 -0.17 -0.23 0.64 -1.02 0.98
H19 -0.37 1.34 -0.50 -0.94 -2.37 2.19
H20 1.43 0.62 -0.66 -3.47 -1.70 2.26
H21 0.31 -0.10 -0.45 -4.11 0.32 0.98
H22 0.21 -1.33 0.80 -2.44 1.63 -0.32